Computed electron affinities of radicals (gas phase, 298.15 K, ±0.6 kcal/mol):

radical,anion,electron affinity (kcal/mol)
[CH2]C(=O)c1ccc(C=C)nc1,C=Cc1ccc(C([CH2-])=O)cn1,53.2
CSCC(C[CH]S(C)(=O)=O)C(C)C,CSCC(C[CH-]S(C)(=O)=O)C(C)C,48.5
[CH2]S(=O)(=O)CCC(CSC)C(C)C,[CH2-]S(=O)(=O)CCC(CSC)C(C)C,53.7